## Calculated bond lengths and angles (isolated molecules, atoms numbered as in the SMILES, hydrogens last)

### C=CC[C@H](C)OC(=O)C[SiH3]

bond: length (Å)
C1=C2: 1.332
C2-C3: 1.496
C3-C4: 1.523
C4-C5: 1.511
C4-O6: 1.444
O6-C7: 1.348
C7=O8: 1.205
C7-C9: 1.495
C9-Si10: 1.884

angle: value (degrees)
C1-C2-C3: 123.8
C2-C3-C4: 113.3
C3-C4-C5: 112.4
C3-C4-O6: 108.7
C5-C4-O6: 106.6
C4-O6-C7: 117.0
O6-C7-O8: 124.3
O6-C7-C9: 110.9
O8-C7-C9: 124.7
C7-C9-Si10: 112.5

### CN(C)[C@H]1C[C@@H]2CC[C@]2(NC[C@H]2CC[C@H]3CCOCC[C@H]32)C1

bond: length (Å)
C1-N2: 1.453
N2-C3: 1.453
N2-C4: 1.458
C4-C5: 1.535
C5-C6: 1.519
C6-C7: 1.549
C7-C8: 1.547
C8-C9: 1.544
C9-N10: 1.449
N10-C11: 1.459
C11-C12: 1.517
C12-C13: 1.544
C13-C14: 1.544
C14-C15: 1.536
C15-C16: 1.526
C16-C17: 1.518
C17-O18: 1.416
O18-C19: 1.414
C19-C20: 1.523
C20-C21: 1.530
C9-C22: 1.528
C22-C4: 1.531
C9-C6: 1.577
C21-C12: 1.540
C21-C15: 1.542

angle: value (degrees)
C1-N2-C3: 109.2
C1-N2-C4: 110.9
C3-N2-C4: 111.0
N2-C4-C5: 113.0
N2-C4-C22: 112.8
C5-C4-C22: 103.2
C4-C5-C6: 104.3
C5-C6-C7: 115.4
C5-C6-C9: 106.4
C7-C6-C9: 89.3
C6-C7-C8: 90.5
C7-C8-C9: 90.5
C8-C9-N10: 112.9
C8-C9-C22: 114.0

### CN(C)[C@H]1C[C@@H]2CC[C@]2(NC[C@H]2CC[C@@H]3CCOCC[C@H]32)C1

bond: length (Å)
C1-N2: 1.453
N2-C3: 1.453
N2-C4: 1.457
C4-C5: 1.533
C5-C6: 1.522
C6-C7: 1.549
C7-C8: 1.548
C8-C9: 1.562
C9-N10: 1.448
N10-C11: 1.459
C11-C12: 1.519
C12-C13: 1.534
C13-C14: 1.522
C14-C15: 1.527
C15-C16: 1.522
C16-C17: 1.521
C17-O18: 1.418
O18-C19: 1.418
C19-C20: 1.529
C20-C21: 1.527
C9-C22: 1.526
C22-C4: 1.532
C9-C6: 1.558
C21-C12: 1.563
C21-C15: 1.545

angle: value (degrees)
C1-N2-C3: 109.2
C1-N2-C4: 110.8
C3-N2-C4: 110.8
N2-C4-C5: 113.4
N2-C4-C22: 113.1
C5-C4-C22: 102.7
C4-C5-C6: 104.2
C5-C6-C7: 115.5
C5-C6-C9: 106.2
C7-C6-C9: 89.9
C6-C7-C8: 90.5
C7-C8-C9: 89.8
C8-C9-N10: 117.8
C8-C9-C22: 114.0

### CN(C)[C@H]1C[C@@H]2CC[C@]2(NC[C@@H]2CC[C@H]3CCOCC[C@@H]32)C1

bond: length (Å)
C1-N2: 1.453
N2-C3: 1.453
N2-C4: 1.457
C4-C5: 1.535
C5-C6: 1.520
C6-C7: 1.548
C7-C8: 1.547
C8-C9: 1.546
C9-N10: 1.447
N10-C11: 1.459
C11-C12: 1.519
C12-C13: 1.531
C13-C14: 1.523
C14-C15: 1.526
C15-C16: 1.520
C16-C17: 1.529
C17-O18: 1.419
O18-C19: 1.417
C19-C20: 1.524
C20-C21: 1.527
C9-C22: 1.526
C22-C4: 1.530
C9-C6: 1.579
C21-C12: 1.563
C21-C15: 1.549

angle: value (degrees)
C1-N2-C3: 109.2
C1-N2-C4: 111.0
C3-N2-C4: 110.9
N2-C4-C5: 113.0
N2-C4-C22: 113.1
C5-C4-C22: 103.0
C4-C5-C6: 104.6
C5-C6-C7: 115.2
C5-C6-C9: 106.1
C7-C6-C9: 89.3
C6-C7-C8: 90.6
C7-C8-C9: 90.6
C8-C9-N10: 112.4
C8-C9-C22: 114.0

### COCN(C=O)Cc1cccs1

bond: length (Å)
C1-O2: 1.415
O2-C3: 1.403
C3-N4: 1.436
N4-C5: 1.361
C5=O6: 1.213
N4-C7: 1.457
C7-C8: 1.496
C8:C9: 1.368
C9:C10: 1.422
C10:C11: 1.365
C11:S12: 1.712
S12:C8: 1.720

angle: value (degrees)
C1-O2-C3: 112.8
O2-C3-N4: 113.1
C3-N4-C5: 121.7
C3-N4-C7: 118.2
C5-N4-C7: 120.0
N4-C5-O6: 125.3
N4-C7-C8: 112.4
C7-C8-C9: 127.4
C7-C8-S12: 121.6
C9-C8-S12: 111.0
C8-C9-C10: 113.0
C9-C10-C11: 112.2
C10-C11-S12: 111.8
C11-S12-C8: 92.1

### NCOC(=O)[C@H](N)S

bond: length (Å)
N1-C2: 1.411
C2-O3: 1.466
O3-C4: 1.329
C4=O5: 1.208
C4-C6: 1.513
C6-N7: 1.432
C6-S8: 1.846

angle: value (degrees)
N1-C2-O3: 110.6
C2-O3-C4: 114.7
O3-C4-O5: 124.9
O3-C4-C6: 112.4
O5-C4-C6: 122.7
C4-C6-N7: 108.7
C4-C6-S8: 106.6
N7-C6-S8: 116.8